Acidities of Sc1ncco1 (computed, isolated molecules, 298.15 K, ±0.4 kcal/mol):

ion formed   atom  deprotonation enthalpy (kcal/mol)
[S-]c1ncco1  S     331.3